## Computed bond dissociation enthalpies (gas phase, 298.15 K, some bonds left out, ±3 kJ/mol)

### Cc1c(O)nnc(S(N)(=O)=O)c1NC(=O)N(C)c1nscc1Cl

bond	radicals formed	bond dissociation enthalpy (kJ/mol)
C-H	Cc1c(O)nnc(S(N)(=O)=O)c1NC(=O)N(C)c1ns[c]c1Cl + hydrogen atom ([H])	493.2
C-O	Cc1[c]nnc(S(N)(=O)=O)c1NC(=O)N(C)c1nscc1Cl + hydroxyl radical ([OH])	486.6
C-N	Cc1[c]c(S(N)(=O)=O)nnc1O + CN(C([NH])=O)c1nscc1Cl	464.0
N-H	Cc1c(O)nnc(S([NH])(=O)=O)c1NC(=O)N(C)c1nscc1Cl + hydrogen atom ([H])	449.6
C-C	methyl radical ([CH3]) + CN(C(=O)Nc1[c]c(O)nnc1S(N)(=O)=O)c1nscc1Cl	436.8
N-H	Cc1c(O)nnc(S(N)(=O)=O)c1[N]C(=O)N(C)c1nscc1Cl + hydrogen atom ([H])	433.2
C-N	C[N]C(=O)Nc1c(S(N)(=O)=O)nnc(O)c1C + Clc1[c]nsc1	430.2
O-H	Cc1c([O])nnc(S(N)(=O)=O)c1NC(=O)N(C)c1nscc1Cl + hydrogen atom ([H])	414.3
C-H	[CH2]N(C(=O)Nc1c(S(N)(=O)=O)nnc(O)c1C)c1nscc1Cl + hydrogen atom ([H])	400.8
C-H	[CH2]c1c(O)nnc(S(N)(=O)=O)c1NC(=O)N(C)c1nscc1Cl + hydrogen atom ([H])	393.9
C-N	Cc1c(O)nnc(S(N)(=O)=O)c1[NH] + CN([C]=O)c1nscc1Cl	362.3
C-N	Cc1c(O)nnc(S(N)(=O)=O)c1N[C]=O + C[N]c1nscc1Cl	345.1
C-S	Cc1c(NC(=O)N(C)c2nscc2Cl)[c]nnc1O + N[S](=O)=O	343.6
N-S	Cc1c(O)nnc([S](=O)=O)c1NC(=O)N(C)c1nscc1Cl + amino radical ([NH2])	338.7
C-N	Cc1c(O)nnc(S(N)(=O)=O)c1NC(=O)[N]c1nscc1Cl + methyl radical ([CH3])	327.8

### N#CC1CC=CC(=O)C1

bond	radicals formed	bond dissociation enthalpy (kJ/mol)
C-C	[C]#N + O=C1C=CC[CH]C1	491.6
C-H	N#CC1CC=[C]C(=O)C1 + hydrogen atom ([H])	475.1
C-H	N#CC1C[C]=CC(=O)C1 + hydrogen atom ([H])	456.6
C-H	N#CC1[CH]C(=O)C=CC1 + hydrogen atom ([H])	401.5
C-H	N#C[C]1CC=CC(=O)C1 + hydrogen atom ([H])	377.5
C-H	N#CC1[CH]C=CC(=O)C1 + hydrogen atom ([H])	353.8